## Bond lengths and angles, computed (isolated molecules, atoms numbered as in the SMILES, hydrogens last)

### FC(F)[C@@H]1N[C@@H]1[C@H]1CO1

bond,length (Å)
F1-C2,1.361
C2-F3,1.358
C2-C4,1.492
C4-N5,1.464
N5-C6,1.464
C6-C7,1.489
C7-C8,1.461
C8-O9,1.430
C6-C4,1.480
O9-C7,1.428

angle,value (degrees)
F1-C2-F3,106.9
F1-C2-C4,109.7
F3-C2-C4,109.8
C2-C4-N5,114.6
C2-C4-C6,121.1
N5-C4-C6,59.6
C4-N5-C6,60.7
N5-C6-C7,117.3
N5-C6-C4,59.6
C7-C6-C4,122.9
C6-C7-C8,121.7
C6-C7-O9,115.0
C8-C7-O9,59.3
C7-C8-O9,59.2

### FC(F)[C@@H]1N[C@H]1[C@H]1CO1

bond,length (Å)
F1-C2,1.361
C2-F3,1.357
C2-C4,1.489
C4-N5,1.468
N5-C6,1.462
C6-C7,1.491
C7-C8,1.461
C8-O9,1.436
C6-C4,1.475
O9-C7,1.426

angle,value (degrees)
F1-C2-F3,106.8
F1-C2-C4,110.1
F3-C2-C4,110.3
C2-C4-N5,114.3
C2-C4-C6,119.7
N5-C4-C6,59.6
C4-N5-C6,60.4
N5-C6-C7,119.1
N5-C6-C4,60.0
C7-C6-C4,118.6
C6-C7-C8,120.9
C6-C7-O9,115.1
C8-C7-O9,59.6
C7-C8-O9,59.0